# Calculated heats of reaction (isolated molecules, 298.15 K, from a machine-learned potential, ±0.04 eV)

reaction: type; heat of reaction (eV); ΔG (eV); log10 K
C=CCC(Cc1ccc(C)cc1)OC(C)=O + Br → CC(=O)OC(CCCBr)Cc1ccc(C)cc1: addition of hydrogen bromide to the C=C bond; -0.725; -0.241; 4.1
C=CCC(Cc1ccc(C)cc1)OC(C)=O + Br → CC(=O)OC(Cc1ccc(C)cc1)CC(C)Br: addition of hydrogen bromide to the C=C bond; -0.868; -0.374; 6.3
C=CCC(Cc1ccc(C)cc1)OC(C)=O + ClCl → C=CC(Cl)C(Cc1ccc(C)cc1)OC(C)=O + Cl: chlorination of a saturated carbon; -1.270; -1.238; 20.9
C=CCC(Cc1ccc(C)cc1)OC(C)=O + ClCl → C=CCC(OC(C)=O)C(Cl)c1ccc(C)cc1 + Cl: chlorination of a saturated carbon; -1.236; -1.202; 20.3